**Conformers (calculated, gas phase, atoms numbered as in the SMILES, hydrogens last, machine-learned potential, ±0.4 kJ/mol)**

**CC(=O)O/C=C/C=C/C=C\C(F)(F)F**

| conformer | shape | relative energy (kJ/mol) |
| --- | --- | --- |
| 1 | C1-C2-O4-C5 180°; C2-O4-C5-C6 -179°; C5-C6-C7-C8 -180°; C7-C8-C9-C10 180°; C9-C10-C11-F12 122° | 0.0 |
| 2 | C1-C2-O4-C5 -178°; C2-O4-C5-C6 -173°; C5-C6-C7-C8 30°; C7-C8-C9-C10 179°; C9-C10-C11-F12 122° | 14.0 |
| 3 | C1-C2-O4-C5 -179°; C2-O4-C5-C6 9°; C5-C6-C7-C8 -179°; C7-C8-C9-C10 -179°; C9-C10-C11-F12 124° | 14.2 |
| 4 | C1-C2-O4-C5 178°; C2-O4-C5-C6 178°; C5-C6-C7-C8 179°; C7-C8-C9-C10 -35°; C9-C10-C11-F12 83° | 16.5 |
| 5 | C1-C2-O4-C5 178°; C2-O4-C5-C6 0°; C5-C6-C7-C8 32°; C7-C8-C9-C10 177°; C9-C10-C11-F12 -10° | 26.9 |

**CC(=O)O/C=C/C=C\C=C/C(F)(F)F**

| conformer | shape | relative energy (kJ/mol) |
| --- | --- | --- |
| 1 | C1-C2-O4-C5 180°; C2-O4-C5-C6 -180°; C5-C6-C7-C8 -180°; C7-C8-C9-C10 180°; C9-C10-C11-F12 122° | 0.0 |
| 2 | C1-C2-O4-C5 178°; C2-O4-C5-C6 173°; C5-C6-C7-C8 39°; C7-C8-C9-C10 -170°; C9-C10-C11-F12 54° | 9.8 |
| 3 | C1-C2-O4-C5 180°; C2-O4-C5-C6 0°; C5-C6-C7-C8 180°; C7-C8-C9-C10 -180°; C9-C10-C11-F12 120° | 12.0 |
| 4 | C1-C2-O4-C5 179°; C2-O4-C5-C6 179°; C5-C6-C7-C8 -178°; C7-C8-C9-C10 58°; C9-C10-C11-F12 135° | 14.9 |

**CC(=O)O/C=C/C=C\C=C\C(F)(F)F**

| conformer | shape | relative energy (kJ/mol) |
| --- | --- | --- |
| 1 | C1-C2-O4-C5 180°; C2-O4-C5-C6 -180°; C5-C6-C7-C8 -180°; C7-C8-C9-C10 180°; C9-C10-C11-F12 120° | 0.0 |
| 2 | C1-C2-O4-C5 179°; C2-O4-C5-C6 179°; C5-C6-C7-C8 -176°; C7-C8-C9-C10 41°; C9-C10-C11-F12 122° | 13.0 |
| 3 | C1-C2-O4-C5 180°; C2-O4-C5-C6 -3°; C5-C6-C7-C8 180°; C7-C8-C9-C10 -180°; C9-C10-C11-F12 121° | 13.2 |
| 4 | C1-C2-O4-C5 -179°; C2-O4-C5-C6 179°; C5-C6-C7-C8 -41°; C7-C8-C9-C10 172°; C9-C10-C11-F12 119° | 14.0 |
| 5 | C1-C2-O4-C5 -179°; C2-O4-C5-C6 -174°; C5-C6-C7-C8 42°; C7-C8-C9-C10 -174°; C9-C10-C11-F12 116° | 14.0 |

**O=[N+]([O-])c1ccc(-c2ccc(CCl)[nH]2)cc1**

| conformer | shape | relative energy (kJ/mol) |
| --- | --- | --- |
| 1 | O1-N2-C4-C5 179°; C6-C7-C8-C9 -159°; C10-C11-C12-Cl13 -125° | 0.0 |
| 2 | O1-N2-C4-C5 -1°; C6-C7-C8-C9 155°; C10-C11-C12-Cl13 -125° | 0.6 |

**FC(F)(F)O[C@@]12CC[C@@H](Br)C[C@@H]1NCCCN2**

| conformer | shape | relative energy (kJ/mol) |
| --- | --- | --- |
| 1 | F1-C2-O5-C6 75°; C2-O5-C6-C7 76°; O5 on C6 equatorial; N17 on C6 axial; Br10 on C9 axial; N13 on C12 equatorial | 0.0 |
| 2 | F1-C2-O5-C6 43°; C2-O5-C6-C7 48°; O5 on C6 equatorial; N17 on C6 axial; Br10 on C9 axial; N13 on C12 equatorial | 5.5 |
| 3 | F1-C2-O5-C6 75°; C2-O5-C6-C7 -42°; O5 on C6 equatorial; N17 on C6 axial; Br10 on C9 axial; N13 on C12 equatorial | 11.2 |
| 4 | F1-C2-O5-C6 46°; C2-O5-C6-C7 -78°; O5 on C6 equatorial; N17 on C6 axial; Br10 on C9 axial; N13 on C12 equatorial | 12.0 |
| 5 | F1-C2-O5-C6 -78°; C2-O5-C6-C7 49°; O5 on C6 axial; N17 on C6 equatorial; Br10 on C9 equatorial; N13 on C12 axial | 20.9 |

**FC(F)(F)O[C@@]12CC[C@H](Br)C[C@@H]1NCCCN2**

| conformer | shape | relative energy (kJ/mol) |
| --- | --- | --- |
| 1 | F1-C2-O5-C6 -47°; C2-O5-C6-C7 86°; O5 on C6 axial; N17 on C6 equatorial; Br10 on C9 axial; N13 on C12 axial | 0.0 |
| 2 | F1-C2-O5-C6 178°; C2-O5-C6-C7 156°; O5 on C6 axial; N17 on C6 equatorial; Br10 on C9 axial; N13 on C12 axial | 2.3 |
| 3 | F1-C2-O5-C6 -45°; C2-O5-C6-C7 78° | 7.1 |
| 4 | F1-C2-O5-C6 -162°; C2-O5-C6-C7 81°; O5 on C6 axial; N17 on C6 equatorial; Br10 on C9 axial; N13 on C12 axial | 14.5 |